# Computed conformers (gas phase, atoms numbered as in the SMILES, hydrogens last, ±0.1 kcal/mol)

## CC(C)(C)c1ccccc1/N=C\[C@H]1CCNO1

conformer: shape | ΔE (kcal/mol)
1: C1-C2-C5-C6 -3°; C9-C10-N11-C12 -70°; N11-C12-C13-C14 108° | 0.00
2: C1-C2-C5-C6 -2°; C9-C10-N11-C12 -69°; N11-C12-C13-C14 105° | 0.64
3: C1-C2-C5-C6 0°; C9-C10-N11-C12 66°; N11-C12-C13-C14 124° | 0.74

## CC(C)(C)c1ccccc1Oc1ccccc1

1: C1-C2-C5-C6 -120°; C9-C10-O11-C12 61°; C10-O11-C12-C13 23° | 0.00
2: C1-C2-C5-C6 -1°; C9-C10-O11-C12 57°; C10-O11-C12-C13 -157° | 0.01
3: C1-C2-C5-C6 -170°; C9-C10-O11-C12 -86°; C10-O11-C12-C13 -5° | 2.62

## CC(C)(C)c1ccccc1[Si](C)(C)C

1: C1-C2-C5-C6 -9°; C9-C10-Si11-C12 -143° | 0.00
2: C1-C2-C5-C6 59°; C9-C10-Si11-C12 -116° | 2.88

## CC(C)(C)c1cccnc1OC(F)(F)F

1: C1-C2-C5-C6 -119°; N9-C10-O11-C12 0°; C10-O11-C12-F13 -180° | 0.00
2: C1-C2-C5-C6 -180°; N9-C10-O11-C12 1°; C10-O11-C12-F13 180° | 3.41

## CC(C)(C)c1ccn(C#C/C=C/CC(C)(C)c2cnns2)n1

1: C1-C2-C5-C6 179°; C11-C12-C13-C14 -118°; C12-C13-C14-C15 62°; C13-C14-C17-C18 115° | 0.00
2: C1-C2-C5-C6 -66°; C11-C12-C13-C14 116°; C12-C13-C14-C15 177°; C13-C14-C17-C18 -116° | 0.04
3: C1-C2-C5-C6 -178°; C11-C12-C13-C14 -116°; C12-C13-C14-C15 -179°; C13-C14-C17-C18 -42° | 0.70
4: C1-C2-C5-C6 -5°; C11-C12-C13-C14 -114°; C12-C13-C14-C15 178°; C13-C14-C17-C18 -119° | 0.84
5: C1-C2-C5-C6 -176°; C11-C12-C13-C14 -112°; C12-C13-C14-C15 -59°; C13-C14-C17-C18 -118° | 0.96

## CC(C)(C)c1ccn(CNCSC2NCCCN2)c1

1: C1-C2-C5-C6 -57°; C7-N8-C9-N10 75°; N8-C9-N10-C11 56°; C9-N10-C11-S12 65°; N10-C11-S12-C13 58°; S12 on C13 equatorial | 0.00
2: C1-C2-C5-C6 179°; C7-N8-C9-N10 -78°; N8-C9-N10-C11 -177°; C9-N10-C11-S12 177°; N10-C11-S12-C13 -81°; S12 on C13 axial; hydrogen bond N10-H···N18 2.22 Å | 1.38
3: C1-C2-C5-C6 -98°; C7-N8-C9-N10 -62°; N8-C9-N10-C11 -62°; C9-N10-C11-S12 -60°; N10-C11-S12-C13 -174°; S12 on C13 axial | 1.56
4: C1-C2-C5-C6 -177°; C7-N8-C9-N10 -103°; N8-C9-N10-C11 179°; C9-N10-C11-S12 -174°; N10-C11-S12-C13 77°; S12 on C13 equatorial; hydrogen bond N10-H···N18 2.24 Å | 1.65
5: C1-C2-C5-C6 62°; C7-N8-C9-N10 112°; N8-C9-N10-C11 180°; C9-N10-C11-S12 176°; N10-C11-S12-C13 73°; S12 on C13 axial; hydrogen bond N14-H···N10 2.24 Å | 1.69